Computed conformers (isolated molecules, atoms numbered as in the SMILES, hydrogens last, machine-learned potential, ±0.4 kJ/mol):

C/N=C(\O)CC1CC1:

conformer,shape,relative energy (kJ/mol)
1,N2-C3-O4-H12 -172°; N2-C3-C5-C6 137°; C3-C5-C6-C7 157°,0.00
2,N2-C3-O4-H12 0°; N2-C3-C5-C6 -113°; C3-C5-C6-C7 149°,1.54
3,N2-C3-O4-H12 1°; N2-C3-C5-C6 6°; C3-C5-C6-C7 157°,3.38
4,N2-C3-O4-H12 -1°; N2-C3-C5-C6 100°; C3-C5-C6-C7 152°,3.40

C/N=C(/O)CCO:

conformer,shape,relative energy (kJ/mol)
1,N2-C3-O4-H11 0°; N2-C3-C5-C6 -175°; C3-C5-C6-O7 -67°; C5-C6-O7-H16 67°,0.00
2,N2-C3-O4-H11 0°; N2-C3-C5-C6 138°; C3-C5-C6-O7 75°; C5-C6-O7-H16 -58°,1.29
3,N2-C3-O4-H11 -2°; N2-C3-C5-C6 107°; C3-C5-C6-O7 -66°; C5-C6-O7-H16 172°,4.69
4,N2-C3-O4-H11 -1°; N2-C3-C5-C6 89°; C3-C5-C6-O7 179°; C5-C6-O7-H16 -67°,6.08
5,N2-C3-O4-H11 -1°; N2-C3-C5-C6 97°; C3-C5-C6-O7 177°; C5-C6-O7-H16 67°,8.59

C/N=C(\O)CCO:

conformer,shape,relative energy (kJ/mol)
1,N2-C3-O4-H11 -179°; N2-C3-C5-C6 9°; C3-C5-C6-O7 -62°; C5-C6-O7-H16 62°; hydrogen bond O7-H···N2 2.07 Å,0.00
2,N2-C3-O4-H11 -172°; N2-C3-C5-C6 130°; C3-C5-C6-O7 67°; C5-C6-O7-H16 -171°; hydrogen bond O4-H···O7 1.87 Å,1.31
3,N2-C3-O4-H11 -1°; N2-C3-C5-C6 119°; C3-C5-C6-O7 74°; C5-C6-O7-H16 -51°,11.15
4,N2-C3-O4-H11 -180°; N2-C3-C5-C6 0°; C3-C5-C6-O7 180°; C5-C6-O7-H16 -180°,15.45

C/N=C(/O)CS:

conformer,shape,relative energy (kJ/mol)
1,N2-C3-O4-H10 2°; N2-C3-C5-S6 -94°; C3-C5-S6-H13 -57°,0.00
2,N2-C3-O4-H10 -2°; N2-C3-C5-S6 88°; C3-C5-S6-H13 -62°,1.33
3,N2-C3-O4-H10 -2°; N2-C3-C5-S6 82°; C3-C5-S6-H13 170°,5.72
4,N2-C3-O4-H10 -173°; N2-C3-C5-S6 157°; C3-C5-S6-H13 -68°,18.88
5,N2-C3-O4-H10 173°; N2-C3-C5-S6 90°; C3-C5-S6-H13 48°,30.81

C/N=C(\O)Cc1ccc(N)cc1:

conformer,shape,relative energy (kJ/mol)
1,N2-C3-O4-H16 -170°; N2-C3-C5-C6 134°; C3-C5-C6-C7 -63°; C8-C9-N10-H21 -27°,0.00
2,N2-C3-O4-H16 3°; N2-C3-C5-C6 -103°; C3-C5-C6-C7 -98°; C8-C9-N10-H21 -156°,3.75
3,N2-C3-O4-H16 3°; N2-C3-C5-C6 -108°; C3-C5-C6-C7 80°; C8-C9-N10-H21 -27°,3.76
4,N2-C3-O4-H16 3°; N2-C3-C5-C6 -109°; C3-C5-C6-C7 90°; C8-C9-N10-H21 -28°,3.99

C/N=C(/S)CC#N:

conformer,shape,relative energy (kJ/mol)
1,N2-C3-S4-H11 -1°; N2-C3-C5-C6 74°,0.00
2,N2-C3-S4-H11 -170°; N2-C3-C5-C6 129°,5.76